Geometry, computed (gas phase, Å, at the energy minimum)

C=C(CO/C=C/C=O)C1CC1, C9H12O2

23
C=C(CO/C=C/C=O)C1CC1 C9H12O2
C -1.12 0.91 -2.16
C -0.89 0.42 -0.94
C 0.51 0.11 -0.50
O 0.77 0.86 0.70
C 1.97 0.67 1.25
C 2.97 -0.13 0.83
C 4.19 -0.16 1.62
O 5.17 -0.83 1.35
C -1.95 0.10 0.05
C -3.36 -0.17 -0.36
C -2.49 -1.31 0.10
H -2.12 1.11 -2.50
H -0.30 1.10 -2.84
H 0.61 -0.95 -0.27
H 1.23 0.39 -1.26
H 2.08 1.27 2.15
H 2.92 -0.75 -0.05
H 4.19 0.49 2.52
H -1.81 0.57 1.01
H -3.60 -0.14 -1.41
H -4.15 0.16 0.29
H -2.14 -2.00 -0.65
H -2.69 -1.75 1.07

Rotational constants (GHz): 2.929, 0.399, 0.381

C=C(CO/C=C\C=O)C1CC1, C9H12O2

23
C=C(CO/C=C\C=O)C1CC1 C9H12O2
C 1.72 -1.44 1.18
C 1.20 -0.92 0.07
C 0.19 -1.69 -0.73
O -1.03 -0.96 -0.92
C -1.76 -0.80 0.20
C -2.76 0.09 0.29
C -3.09 1.02 -0.78
O -3.98 1.84 -0.70
C 1.55 0.41 -0.48
C 0.80 1.64 -0.01
C 2.24 1.46 0.34
H 2.48 -0.93 1.75
H 1.39 -2.40 1.55
H 0.55 -1.88 -1.74
H -0.03 -2.65 -0.25
H -1.50 -1.46 1.03
H -3.34 0.13 1.20
H -2.46 0.96 -1.68
H 1.78 0.41 -1.54
H 0.53 2.38 -0.75
H 0.07 1.49 0.77
H 2.48 1.23 1.36
H 2.97 2.08 -0.16

Rotational constants (GHz): 1.749, 0.656, 0.538

C=C(CO/C=C\C=O)CC(=O)O, C8H10O4

22
C=C(CO/C=C\C=O)CC(=O)O C8H10O4
C 1.05 0.68 2.29
C 0.20 0.20 1.38
C -0.70 1.12 0.61
O -0.54 0.94 -0.81
C 0.63 1.38 -1.30
C 1.01 1.16 -2.57
C 0.21 0.40 -3.53
O 0.55 0.21 -4.68
C 0.12 -1.26 1.05
C -1.21 -1.87 1.39
O -2.14 -1.30 1.90
O -1.25 -3.18 1.06
H 1.70 0.02 2.86
H 1.12 1.74 2.49
H -0.51 2.16 0.87
H -1.74 0.88 0.80
H 1.25 1.93 -0.61
H 1.95 1.56 -2.91
H -0.75 -0.00 -3.15
H 0.89 -1.82 1.58
H 0.29 -1.43 -0.02
H -2.12 -3.50 1.31

Rotational constants (GHz): 1.332, 0.473, 0.394